Proton affinities, computed (gas phase, 298.15 K, machine-learned potential, ±0.4 kcal/mol)

CCNCOC:

| ion formed | atom | proton affinity (kcal/mol) |
| --- | --- | --- |
| CC[NH2+]COC | N | 222.7 |

CCNC[N+](=O)[O-]:

| ion formed | atom | proton affinity (kcal/mol) |
| --- | --- | --- |
| CC[NH2+]C[N+](=O)[O-] | N | 204.9 |